# Isomers (computed, isolated molecules, 298.15 K)

## C6H9N3OS (±2 kJ/mol)

isomer: ΔH relative to the lowest isomer listed (kJ/mol)
- C#CCNC(=S)NNC(C)=O: 74.6
- CSC/C=C/CC(=O)N=[N+]=[N-]: 65.3
- [N-]=[N+]=NC(=O)[C@H]1CCC[C@@H]1S: 0.0

## C8H11NO3 (±0.9 kJ/mol)

- O=C(O)CCC(=O)/N=C\C1CC1: 1.9
- O=C(O)CCC(=O)/N=C/C1CC1: 0.0